# Isomers of C15H18N8O (computed, gas phase, 298.15 K, from a machine-learned potential, ±4 kJ/mol)

isomer: relative enthalpy (kJ/mol)
- c1cncc(O[C@@H](/N=N/[C@@H]2Cc3ncnnc3N2)N2CCCC2)c1: 89.1
- O=C(N[C@@H]1c2nc[nH]c2[C@@H]1/C=N/[C@H]1CCCNC1)c1ncncn1: 0.0
- C(#C[C@@H]1N[C@H]2CCOC[C@H]2N1)c1ncccc1CNc1nn[nH]n1: 132.8